## Conformers, calculated (gas phase, atoms numbered as in the SMILES, hydrogens last, machine-learned potential, ±0.1 kcal/mol)

### CCC(=O)CC(C)=O

| conformer | shape | relative energy (kcal/mol) |
| --- | --- | --- |
| 1 | C1-C2-C3-O4 -5°; C2-C3-C5-C6 -91°; C3-C5-C6-C7 -87° | 0.00 |
| 2 | C1-C2-C3-O4 7°; C2-C3-C5-C6 -159°; C3-C5-C6-C7 -77° | 1.04 |
| 3 | C1-C2-C3-O4 2°; C2-C3-C5-C6 80°; C3-C5-C6-C7 159° | 1.06 |
| 4 | C1-C2-C3-O4 -103°; C2-C3-C5-C6 88°; C3-C5-C6-C7 86° | 1.25 |

18
CCC(=O)CC(C)=O conformer 1, 0.00 kcal/mol
C -1.629 -1.781 1.371
C -1.195 -0.352 1.111
C 0.250 -0.230 0.705
O 1.016 -1.167 0.685
C 0.698 1.152 0.247
C 0.497 1.205 -1.262
C 1.634 0.691 -2.098
O -0.546 1.599 -1.732
H -1.025 -2.233 2.154
H -1.511 -2.388 0.476
H -2.674 -1.813 1.674
H -1.790 0.125 0.327
H -1.330 0.276 1.997
H 0.087 1.929 0.701
H 1.748 1.274 0.502
H 1.332 0.618 -3.137
H 1.958 -0.278 -1.717
H 2.481 1.372 -2.005

18
CCC(=O)CC(C)=O conformer 2, 1.04 kcal/mol
C 2.237 1.830 -0.474
C 0.828 1.412 -0.847
C 0.282 0.308 0.026
O 0.868 -0.096 1.004
C -1.055 -0.274 -0.413
C -1.781 -0.986 0.713
C -1.297 -2.359 1.078
O -2.708 -0.445 1.273
H 2.926 0.994 -0.566
H 2.276 2.174 0.556
H 2.580 2.634 -1.123
H 0.765 1.079 -1.887
H 0.130 2.251 -0.768
H -0.843 -0.966 -1.233
H -1.691 0.521 -0.799
H -0.235 -2.312 1.311
H -1.858 -2.738 1.927
H -1.423 -3.027 0.224

18
CCC(=O)CC(C)=O conformer 3, 1.06 kcal/mol
C -2.306 1.217 1.493
C -1.284 0.175 1.083
C 0.013 0.769 0.601
O 0.227 1.960 0.585
C 1.076 -0.199 0.117
C 0.818 -0.687 -1.302
C 2.013 -1.235 -2.032
O -0.279 -0.635 -1.809
H -3.226 0.738 1.822
H -1.928 1.837 2.302
H -2.537 1.876 0.658
H -1.045 -0.498 1.912
H -1.655 -0.462 0.277
H 2.048 0.291 0.161
H 1.115 -1.087 0.754
H 2.578 -1.915 -1.395
H 1.694 -1.737 -2.939
H 2.676 -0.407 -2.289

18
CCC(=O)CC(C)=O conformer 4, 1.25 kcal/mol
C -0.036 0.564 2.639
C 0.292 -0.494 1.584
C -0.630 -0.374 0.399
O -1.563 -1.123 0.214
C -0.311 0.729 -0.603
C 0.658 0.134 -1.617
C 0.038 -0.596 -2.773
O 1.854 0.218 -1.450
H -1.061 0.456 2.989
H 0.628 0.459 3.494
H 0.086 1.572 2.246
H 0.174 -1.493 1.997
H 1.320 -0.367 1.240
H 0.180 1.569 -0.118
H -1.237 1.034 -1.083
H -0.717 -1.291 -2.403
H 0.801 -1.119 -3.340
H -0.476 0.121 -3.415

### NCc1ccccn1

| conformer | shape | relative energy (kcal/mol) |
| --- | --- | --- |
| 1 | H9-N1-C2-C3 73°; N1-C2-C3-C4 19° | 0.00 |
| 2 | H9-N1-C2-C3 -58°; N1-C2-C3-C4 -179° | 0.22 |
| 3 | H9-N1-C2-C3 176°; N1-C2-C3-C4 62° | 2.64 |

16
NCc1ccccn1 conformer 1, 0.00 kcal/mol
N -1.730 -1.578 -1.125
C -0.481 -1.729 -0.386
C 0.095 -0.400 0.033
C -0.677 0.757 0.084
C -0.082 1.940 0.502
C 1.260 1.925 0.858
C 1.946 0.720 0.778
N 1.390 -0.423 0.371
H -1.546 -1.217 -2.052
H -2.171 -2.479 -1.247
H 0.304 -2.267 -0.924
H -0.693 -2.303 0.518
H -1.718 0.711 -0.196
H -0.656 2.854 0.551
H 1.767 2.820 1.188
H 2.993 0.667 1.047

16
NCc1ccccn1 conformer 2, 0.22 kcal/mol
N -1.232 -1.234 -2.199
C -0.757 0.055 -1.739
C -0.134 0.097 -0.355
C 0.332 1.311 0.160
C 0.895 1.337 1.423
C 0.978 0.147 2.139
C 0.490 -1.007 1.550
N -0.058 -1.044 0.328
H -0.463 -1.892 -2.183
H -1.891 -1.600 -1.524
H -0.023 0.431 -2.455
H -1.587 0.762 -1.761
H 0.246 2.213 -0.431
H 1.262 2.262 1.844
H 1.409 0.114 3.129
H 0.534 -1.953 2.074

16
NCc1ccccn1 conformer 3, 2.64 kcal/mol
N -2.554 -0.005 -0.424
C -1.687 -0.000 0.757
C -0.242 -0.111 0.355
C 0.354 0.873 -0.437
C 1.684 0.736 -0.800
C 2.383 -0.378 -0.353
C 1.712 -1.298 0.439
N 0.428 -1.181 0.791
H -3.524 0.001 -0.138
H -2.412 0.834 -0.971
H -1.923 -0.872 1.362
H -1.813 0.891 1.384
H -0.218 1.733 -0.757
H 2.167 1.483 -1.414
H 3.422 -0.531 -0.606
H 2.224 -2.177 0.811